Calculated vibrations (gas phase, harmonic)

c1cc(OC[C@H]2CCCOCC2)ncn1, C11H16N2O2

Harmonic vibrations (cm^-1): 30, 44, 61, 113, 142, 172, 193, 231, 240, 287, 307, 365, 382, 388, 446, 492, 553, 562, 573, 647, 685, 760, 789, 840, 849, 855, 888, 903, 905, 968, 973, 982, 1002, 1019, 1032, 1045, 1055, 1080, 1092, 1114, 1146, 1177, 1186, 1192, 1228, 1246, 1255, 1271, 1290, 1307, 1325, 1329, 1337, 1352, 1354, 1389, 1400, 1402, 1406, 1417, 1424, 1434, 1476, 1494, 1497, 1506, 1512, 1520, 1520, 1611, 1635, 2996, 3010, 3010, 3019, 3032, 3037, 3048, 3067, 3072, 3083, 3092, 3097, 3100, 3184, 3189, 3227
Zero-point energy: 700 kJ/mol
Entropy at 298.15 K (vibrations below 60 cm^-1 counted as 60): 480.3 J/(mol K)
Rotational constants (GHz): 1.990, 0.230, 0.214

c1cc(OCC[C@]2(O[C@H]3CCCC[C@H]4CC[C@H]43)CCN2)nnn1, C17H26N4O2

Harmonic vibrations (cm^-1): 19, 39, 46, 60, 63, 67, 103, 122, 141, 165, 170, 189, 214, 241, 259, 278, 281, 307, 325, 356, 359, 365, 384, 440, 465, 478, 500, 534, 556, 566, 604, 624, 644, 677, 695, 732, 755, 777, 790, 791, 813, 822, 858, 868, 884, 894, 910, 926, 939, 946, 954, 972, 979, 988, 992, 1003, 1008, 1018, 1035, 1040, 1045, 1052, 1065, 1067, 1078, 1080, 1092, 1119, 1131, 1151, 1161, 1168, 1178, 1188, 1209, 1212, 1216, 1226, 1231, 1240, 1250, 1252, 1263, 1272, 1277, 1295, 1304, 1308, 1327, 1332, 1340, 1347, 1354, 1373, 1384, 1385, 1389, 1395, 1405, 1412, 1414, 1417, 1460, 1466, 1484, 1486, 1493, 1495, 1503, 1509, 1513, 1522, 1534, 1583, 1620, 3018, 3022, 3028, 3032, 3032, 3036, 3042, 3051, 3051, 3058, 3063, 3066, 3071, 3079, 3080, 3087, 3095, 3100, 3101, 3108, 3126, 3148, 3158, 3200, 3227, 3516
Zero-point energy: 1117 kJ/mol
Entropy at 298.15 K (vibrations below 60 cm^-1 counted as 60): 618.3 J/(mol K)
Rotational constants (GHz): 0.314, 0.254, 0.190

c1cc(OCC[C@]2(O[C@H]3CCCC[C@@H]4CC[C@@H]43)CCN2)nnn1, C17H26N4O2

Harmonic vibrations (cm^-1): 14, 23, 27, 52, 67, 81, 94, 103, 113, 149, 176, 182, 207, 211, 219, 246, 272, 280, 333, 359, 361, 370, 397, 408, 426, 460, 492, 508, 540, 563, 586, 625, 644, 676, 683, 749, 768, 776, 796, 799, 822, 836, 850, 861, 878, 894, 914, 922, 942, 943, 966, 979, 983, 1002, 1004, 1005, 1011, 1033, 1033, 1037, 1045, 1048, 1064, 1076, 1078, 1083, 1111, 1116, 1128, 1151, 1161, 1169, 1178, 1185, 1208, 1218, 1220, 1224, 1236, 1248, 1258, 1264, 1271, 1278, 1285, 1291, 1299, 1305, 1307, 1327, 1339, 1346, 1353, 1358, 1366, 1384, 1388, 1396, 1402, 1408, 1420, 1428, 1464, 1476, 1486, 1489, 1493, 1502, 1502, 1507, 1508, 1522, 1528, 1584, 1620, 2992, 3010, 3012, 3018, 3022, 3039, 3050, 3051, 3058, 3059, 3064, 3068, 3068, 3070, 3076, 3083, 3086, 3107, 3107, 3113, 3127, 3134, 3160, 3205, 3228, 3561
Zero-point energy: 1115 kJ/mol
Entropy at 298.15 K (vibrations below 60 cm^-1 counted as 60): 629.4 J/(mol K)
Rotational constants (GHz): 0.313, 0.166, 0.133